Calculated effects of one substituent (isolated molecules, 298.15 K, ±0.5 kcal/mol):

**Bond dissociation enthalpy**

| substituent | molecule | product | bond dissociation enthalpy (kcal/mol) |
| --- | --- | --- | --- |
| cyclopropyl | CS(=O)(=O)CCCCCC1CC1 | [CH2]CS(C)(=O)=O + [CH2]CCC1CC1 | 88.0 |
| mercapto | CS(=O)(=O)CCCCCS | [CH2]CS(C)(=O)=O + [CH2]CCS | 88.1 |
| cyano | CS(=O)(=O)CCCCCC#N | [CH2]CS(C)(=O)=O + [CH2]CCC#N | 88.5 |
| ethynyl | C#CCCCCCS(C)(=O)=O | C#CCC[CH2] + [CH2]CS(C)(=O)=O | 88.7 |
| dimethylamino | CN(C)CCCCCS(C)(=O)=O | [CH2]CCN(C)C + [CH2]CS(C)(=O)=O | 88.9 |
| nitro | CS(=O)(=O)CCCCC[N+](=O)[O-] | [CH2]CS(C)(=O)=O + [CH2]CC[N+](=O)[O-] | 89.0 |
| benzyl | CS(=O)(=O)CCCCCCc1ccccc1 | [CH2]CS(C)(=O)=O + [CH2]CCCc1ccccc1 | 89.3 |
| methylsulfonyl | CS(=O)(=O)CCCCCS(C)(=O)=O | [CH2]CS(C)(=O)=O + [CH2]CCS(C)(=O)=O | 90.5 |

| substituent | molecule | product | bond dissociation enthalpy (kcal/mol) |
| --- | --- | --- | --- |
| dimethylamino | CC(C)c1ccc2nc(N(C)C)[nH]c2c1 | CC(C)c1ccc2c(c1)[N]C(N(C)C)=N2 + [H] | 82.0 |
| methylthio | CSc1nc2ccc(C(C)C)cc2[nH]1 | CSC1=Nc2ccc(C(C)C)cc2[N]1 + [H] | 92.1 |
| hydroxy | CC(C)c1ccc2nc(O)[nH]c2c1 | CC(C)c1ccc2c(c1)[N]C(O)=N2 + [H] | 92.7 |
| cyclopropyl | CC(C)c1ccc2nc(C3CC3)[nH]c2c1 | CC(C)c1ccc2c(c1)[N]C(C1CC1)=N2 + [H] | 95.1 |
| ethyl | CCc1nc2ccc(C(C)C)cc2[nH]1 | CCC1=Nc2ccc(C(C)C)cc2[N]1 + [H] | 96.6 |
| methyl | Cc1nc2ccc(C(C)C)cc2[nH]1 | CC1=Nc2ccc(C(C)C)cc2[N]1 + [H] | 97.9 |
| methylsulfonyl | CC(C)c1ccc2nc(S(C)(=O)=O)[nH]c2c1 | CC(C)c1ccc2c(c1)[N]C(S(C)(=O)=O)=N2 + [H] | 102.4 |
| carboxy | CC(C)c1ccc2nc(C(=O)O)[nH]c2c1 | CC(C)c1ccc2c(c1)[N]C(C(=O)O)=N2 + [H] | 104.8 |

**Deprotonation enthalpy**

| substituent | molecule | product | deprotonation enthalpy (kcal/mol) |
| --- | --- | --- | --- |
| formyl | NCCNC(=O)NCC=O | NCCNC(=O)N[CH-]C=O | 344.5 |
| nitro | NCCNC(=O)NC[N+](=O)[O-] | NCCNC(=O)N[CH-][N+](=O)[O-] | 345.9 |
| acetyl | CC(=O)CNC(=O)NCCN | CC(=O)[CH-]NC(=O)NCCN | 346.8 |
| carbamoyl | NCCNC(=O)NCC(N)=O | NCCNC(=O)N[CH-]C(N)=O | 357.2 |
| methylsulfonyl | CS(=O)(=O)CNC(=O)NCCN | CS(=O)(=O)[CH-]NC(=O)NCCN | 357.3 |
| methoxycarbonyl | COC(=O)CNC(=O)NCCN | COC(=O)[CH-]NC(=O)NCCN | 357.6 |
| cyano | N#CCNC(=O)NCCN | N#C[CH-]NC(=O)NCCN | 360.0 |
| carboxy | NCCNC(=O)NCC(=O)O | NCCNC(=O)N[CH-]C(=O)O | 362.1 |